## Bond dissociation enthalpies (computed, gas phase, 298.15 K, machine-learned potential, ±2 kJ/mol)

### CCOc1cccc(OCC2CCCO2)c1

bond: radicals formed | bond dissociation enthalpy (kJ/mol)
- C-C: methyl radical, [CH3] + [CH2]Oc1cccc(OCC2CCCO2)c1 | 371.5
- C-O: ethyl radical, [CH2]C + [O]c1cccc(OCC2CCCO2)c1 | 276.2
- C-O: CC[O] + [c]1cccc(OCC2CCCO2)c1 | 426.3
- C-O: CCOc1c[c]ccc1 + [O]CC1CCCO1 | 425.6
- C-O: CCOc1cccc([O])c1 + [CH2]C1CCCO1 | 279.9
- C-C: [CH2]Oc1cccc(OCC)c1 + [CH]1CCCO1 | 350.2
- C-H: [CH2]COc1cccc(OCC2CCCO2)c1 + hydrogen atom, [H] | 429.9
- C-H: C[CH]Oc1cccc(OCC2CCCO2)c1 + hydrogen atom, [H] | 402.5
- C-H: CCOc1[c]ccc(OCC2CCCO2)c1 + hydrogen atom, [H] | 475.3
- C-H: CCOc1c[c]cc(OCC2CCCO2)c1 + hydrogen atom, [H] | 470.2
- C-H: CCOc1cc[c]c(OCC2CCCO2)c1 + hydrogen atom, [H] | 476.4
- C-H: CCOc1cccc(O[CH]C2CCCO2)c1 + hydrogen atom, [H] | 407.8
- C-H: CCOc1cccc(OC[C]2CCCO2)c1 + hydrogen atom, [H] | 392.9
- C-H: CCOc1cccc(OCC2[CH]CCO2)c1 + hydrogen atom, [H] | 414.0
- C-H: CCOc1cccc(OCC2C[CH]CO2)c1 + hydrogen atom, [H] | 410.3
- C-H: CCOc1cccc(OCC2CC[CH]O2)c1 + hydrogen atom, [H] | 393.9
- C-H: CCOc1[c]c(OCC2CCCO2)ccc1 + hydrogen atom, [H] | 472.4

### CSCC=CC(=O)CC=O

- C-S: methyl radical, [CH3] + O=CCC(=O)C=CC[S] | 314.5
- C-S: C[S] + [CH2]C=CC(=O)CC=O | 237.1
- C-C: [CH2]SC + [CH]=CC(=O)CC=O | 398.0
- C-C: [CH]=CCSC + O=[C]CC=O | 409.7
- C-C: CSCC=C[C]=O + [CH2]C=O | 315.2
- C-C: [CH2]C(=O)C=CCSC + formyl radical, [CH]=O | 321.8
- C-H: [CH2]SCC=CC(=O)CC=O + hydrogen atom, [H] | 395.1
- C-H: CS[CH]C=CC(=O)CC=O + hydrogen atom, [H] | 329.0
- C-H: CSC[C]=CC(=O)CC=O + hydrogen atom, [H] | 453.9
- C-H: CSCC=[C]C(=O)CC=O + hydrogen atom, [H] | 456.0
- C-H: CSCC=CC(=O)[CH]C=O + hydrogen atom, [H] | 376.9
- C-H: CSCC=CC(=O)C[C]=O + hydrogen atom, [H] | 382.0

### CC(C)(C)c1nc(F)cs1

- C-C: methyl radical, [CH3] + C[C](C)c1nc(F)cs1 | 300.1
- C-C: tert-butyl radical, C[C](C)C + Fc1cs[c]n1 | 430.1
- C-F: CC(C)(C)c1n[c]cs1 + fluorine atom, [F] | 529.8
- C-H: [CH2]C(C)(C)c1nc(F)cs1 + hydrogen atom, [H] | 425.2
- C-H: CC(C)(C)c1nc(F)[c]s1 + hydrogen atom, [H] | 503.8